**Reaction enthalpies from bond strengths (computed, isolated molecules, 298.15 K, bond dissociation enthalpies in kcal/mol, ±0.6 kcal/mol)**

CN(COc1ccccc1)[N+](=O)[O-] + hydrogen chloride (Cl) → CN(C(Cl)Oc1ccccc1)[N+](=O)[O-] + hydrogen ([H][H])
Broken: C-H in CN(COc1ccccc1)[N+](=O)[O-] 95.0, Cl-H in hydrogen chloride (Cl) 103.0
Formed: C-Cl in CN(C(Cl)Oc1ccccc1)[N+](=O)[O-] 78.6, H-H in hydrogen ([H][H]) 104.1
ΔH = 198.0 - 182.7 = 15.3 kcal/mol